## Computed geometry (gas phase, Å, at the energy minimum)

47
C19H24N2OSi
H 1.0966 -2.3846 4.2464
C 1.9012 2.5512 -0.3603
C -1.8823 -1.0336 4.1367
C -3.3849 -3.6649 -0.2417
N -4.0650 -4.5911 -0.3829
C -0.9476 -0.3231 0.1476
C -1.5449 -0.5284 -1.1184
O 0.8764 1.1087 -2.0427
C -2.3819 -1.6582 -1.2681
C -2.8271 -1.0630 -3.5550
H -1.5208 -1.0034 5.1657
C -0.4666 1.5468 -2.1045
H -2.4605 -1.9481 4.0038
H 0.9373 2.5221 0.1480
Si -0.4665 -0.9899 2.9275
C 0.4322 0.6450 3.0186
C -3.0216 -1.9177 -2.5033
H -1.8466 0.7285 -4.2552
C 1.7978 2.1809 -1.8430
C 3.1945 1.6594 -2.2228
C -1.1871 -1.1845 1.1965
H 3.6736 2.2993 -2.9612
H -0.2406 1.4794 2.8124
N -1.9933 -2.2847 1.0472
H -3.6589 -2.7858 -2.6005
H 3.3091 1.8217 1.1634
C -1.9910 0.0669 -3.4110
H 0.8449 0.7941 4.0178
H 3.0668 0.6757 -2.6710
H 1.5436 -2.3836 2.5379
H -2.5529 -0.1863 3.9892
H 2.4786 0.5645 0.2389
H 4.6584 0.7140 -0.8814
C -1.3549 0.3460 -2.2274
H -0.7286 2.1260 -1.2112
H -3.3122 -1.2493 -4.5022
H 1.4848 3.0267 -2.4628
H 1.2606 0.6935 2.3106
C 2.9280 1.5585 0.1780
H 0.1812 -3.3593 3.0923
H -0.6070 2.2003 -2.9726
C 0.7010 -2.4106 3.2300
H 2.2911 3.5680 -0.2687
H -0.2838 0.5185 0.2917
C 3.9980 1.5782 -0.9126
C -2.5453 -2.4930 -0.1265
H 4.6163 2.4695 -0.7931
SMILES: C[Si](C)(C)c1cc2c(COC3CCCC3)cccc2c(C#N)n1

22
C5H11BO4S
H 0.5587 -2.9042 2.0858
H -1.8387 0.1343 -3.9956
O -0.9786 -0.6287 -1.9156
O -1.3647 0.8931 -3.6476
H -0.6913 -2.8101 0.1373
H 2.0093 -0.9858 1.4248
C -0.0031 1.8024 -0.2996
C 0.5184 0.5369 1.6494
H -0.5069 0.6531 2.0032
C 0.0882 1.7531 -1.7865
C 1.0799 -0.8297 1.9736
O 0.5392 0.6975 0.2249
H -0.1839 2.7172 -2.2034
S -0.6932 3.0014 0.5676
C 0.1285 -1.9751 1.7060
H 1.1141 1.3350 2.0914
H 1.3230 -0.8434 3.0377
O -0.0912 -2.0805 0.3022
H 1.1285 1.5405 -2.0544
B -0.7925 0.6028 -2.4456
H -0.8181 -1.7971 2.2248
H -0.5257 -0.8128 -1.0804
SMILES: OCCCOC(=S)CB(O)O